# Cube of single atoms of C, Cl and Mg, C7Cl6Mg6, computed

Start (Å):
C (-0.07, 0.05, 0.05); Cl (2.24, -0.01, 0.03); Mg (4.48, -0.08, -0.10); C (4.74, 2.01, 0.02); Cl (4.70, 4.23, 0.07); Mg (3.04, 4.67, -0.02); C (0.76, 4.74, -0.03); Cl (0.00, 3.19, -0.03); Mg (0.03, 0.05, 3.48); C (3.37, 0.00, 4.62); Cl (4.63, 0.81, 4.66); Mg (4.57, 2.98, 4.77); C (4.22, 4.78, 4.69); Cl (2.04, 4.70, 4.71); Mg (-0.04, 4.47, 4.79); C (-0.01, 2.26, 4.69); Cl (4.74, -0.07, 2.40); Mg (4.73, 4.66, 2.40); C (0.02, 4.74, 2.40)

Relaxed: C7Cl6Mg6
Energy released: 998 kcal/mol, ±2%

Relaxed positions (Å):
C (2.63, 0.18, 0.48); Cl (1.86, 0.33, -1.05); Mg (4.11, 1.31, 1.38); C (3.86, 3.69, 2.06); Cl (4.14, 6.78, 0.60); Mg (2.60, 5.12, 0.90); C (0.10, 2.96, 0.88); Cl (-1.04, 1.78, 0.83); Mg (2.06, -0.67, 2.28); C (1.33, 0.50, 3.85); Cl (4.35, 1.61, 6.59); Mg (3.43, 1.35, 4.61); C (3.93, 2.86, 3.00); Cl (2.02, 5.85, 3.27); Mg (1.55, 3.50, 3.02); C (1.23, 1.73, 4.04); Cl (4.44, -0.41, 3.12); Mg (4.68, 5.88, 2.89); C (0.94, 3.85, 0.86)

---

# Heart of single atoms of C and O, C10O10

Start (Å):
O -0.03 1.41 0.03
C 0.64 2.68 -0.00
O 1.77 3.40 0.04
C 3.19 3.29 0.01
O 4.37 2.50 -0.01
C 4.71 1.12 -0.06
O 4.20 -0.15 0.01
C 3.35 -1.32 -0.03
O 2.27 -2.30 0.03
C 1.21 -3.24 0.06
O 0.29 -4.17 -0.04
C -1.14 -3.31 -0.01
O -2.21 -2.32 0.08
C -3.23 -1.29 -0.00
O -4.25 -0.29 0.10
C -4.59 1.15 0.05
O -4.31 2.40 -0.06
C -3.31 3.30 0.04
O -1.87 3.35 0.02
C -0.70 2.70 0.09

Relaxed: C4O3, CO2 (carbon dioxide) and 5 CO (carbon monoxide)
Energy released: 913 kcal/mol, ±2%

Heated to 2200 K, 1.5 ps at each temperature: CO2, C2O and 7 CO

---

# Stick-man of single atoms of Al, Cl and H, Al6H7Cl7

Start (Å):
Cl (1.79, -0.03, -0.03); H (0.94, 1.63, -0.04); Al (-0.91, 1.56, -0.02); Cl (-1.87, 0.06, 0.03); H (-0.83, -1.60, 0.00); Al (1.01, -1.55, -0.02); Cl (-0.12, -3.66, -0.03); H (-0.04, -5.38, -0.02); Al (0.00, -7.34, -0.00); Cl (-4.24, -0.79, -0.01); H (-3.01, -1.66, -0.13); Al (1.25, -3.10, 0.03); Cl (2.86, -2.54, -0.05); H (4.28, -1.83, 0.02); Al (-3.13, -12.09, 0.01); Cl (-2.16, -10.85, 0.07); H (-1.31, -9.40, -0.06); Al (1.39, -9.37, -0.04); Cl (2.16, -10.87, -0.01); H (3.06, -12.16, -0.07)

Relaxed: 2 Al2H2Cl2, Al2HCl2, HCl and H
Energy released: 1236 kcal/mol, ±2%

Relaxed positions (Å):
Cl (0.04, -0.71, -1.60); H (1.21, -0.59, 1.33); Al (-0.15, -0.15, 0.67); Cl (-1.56, -1.96, 0.92); H (-2.67, -2.20, -2.00); Al (-1.30, -2.52, -1.30); Cl (-1.08, -6.63, -0.76); H (0.83, -4.88, 0.20); Al (0.43, -6.37, 0.98); Cl (-3.77, 0.67, -1.23); H (-3.64, -0.53, -1.65); Al (0.02, -4.69, -1.29); Cl (1.43, -5.20, -2.77); H (2.62, -2.11, -2.05); Al (1.62, -10.50, 2.19); Cl (1.54, -9.96, -0.06); H (-0.40, -5.97, 2.24); Al (2.48, -7.89, 0.49); Cl (3.20, -8.84, 2.50); H (0.27, -9.95, 2.83)

Heated to 2200 K, 1.5 ps at each temperature: Al3H4Cl3, AlHCl2, HCl (hydrogen chloride), AlCl and AlH

---

# Tree of single atoms of S, S12

Start (Å):
S (0.05, -0.04, 0.01); S (0.05, 1.87, -0.10); S (-0.00, 3.72, -0.09); S (-0.12, 5.59, -0.00); S (-0.02, 7.43, 0.01); S (0.03, 9.34, -0.05); S (-4.02, 3.94, -0.04); S (-2.11, 3.40, -0.01); S (2.03, 3.30, 0.06); S (3.99, 3.97, 0.05); S (-2.59, 7.27, 0.09); S (2.61, 7.31, 0.00)

Relaxed: 2 S3 and 3 S2
Energy released: 13.9 eV, ±2%